# Conformers of CC(=O)Oc1ccc2c(CN)c[nH]c2c1, calculated (gas phase, atoms numbered as in the SMILES, hydrogens last, from a machine-learned potential, ±0.1 kcal/mol)

| conformer | shape | ΔE (kcal/mol) |
| --- | --- | --- |
| 1 | C1-C2-O4-C5 180°; C2-O4-C5-C6 -125°; C8-C9-C10-N11 55°; C9-C10-N11-H23 177° | 0.00 |
| 2 | C1-C2-O4-C5 -178°; C2-O4-C5-C6 133°; C8-C9-C10-N11 -69°; C9-C10-N11-H23 58° | 0.06 |
| 3 | C1-C2-O4-C5 178°; C2-O4-C5-C6 -129°; C8-C9-C10-N11 -77°; C9-C10-N11-H23 168° | 0.99 |
| 4 | C1-C2-O4-C5 -2°; C2-O4-C5-C6 -85°; C8-C9-C10-N11 56°; C9-C10-N11-H23 178° | 3.12 |
| 5 | C1-C2-O4-C5 -1°; C2-O4-C5-C6 -89°; C8-C9-C10-N11 -54°; C9-C10-N11-H23 -60° | 3.14 |